Distorted molecules: calculated positions (Å), relaxed positions (Å), forces (kcal/mol/Å, ±0.2) and work on the way back, half of force times distance (kcal/mol); atoms in the order of the SMILES, hydrogens last

COc1ccc(C[C@H](N)S)cc1

25
positions, relaxed positions, forces, work
C 1.787 0.188 -3.688 1.843 0.159 -3.740 54.6 -96.0 -2.5 3.0
O 0.732 -0.688 -3.235 0.733 -0.568 -3.252 -2.0 58.3 40.1 3.2
C 0.193 -0.209 -1.968 0.262 -0.221 -2.026 116.9 29.8 -90.8 6.5
C 0.809 0.810 -1.239 0.791 0.794 -1.235 -66.9 -52.8 31.3 1.1
C 0.283 1.029 0.041 0.218 1.064 0.009 -2.1 70.3 25.8 0.9
C -0.869 0.444 0.501 -0.868 0.337 0.487 -1.4 -94.5 -42.0 5.3
C -1.440 0.624 1.878 -1.451 0.615 1.845 -18.2 -3.9 -10.4 0.3
C -0.762 -0.127 3.060 -0.741 -0.118 2.990 46.2 17.7 -70.8 3.0
N 0.668 0.342 3.100 0.637 0.301 3.076 -40.0 3.3 -19.1 0.8
S -0.979 -1.923 2.879 -1.003 -1.941 2.931 -9.5 -5.4 24.5 0.8
C -1.331 -0.661 -0.392 -1.390 -0.672 -0.331 -66.4 52.5 123.4 5.4
C -0.846 -0.914 -1.584 -0.838 -0.951 -1.569 -34.5 -57.6 -25.2 0.7
H 1.540 1.186 -3.849 1.605 1.219 -3.847 -15.4 37.6 2.9 0.1
H 2.730 0.021 -3.037 2.708 0.047 -3.085 -36.1 17.7 -14.7 1.0
H 2.113 -0.275 -4.643 2.070 -0.259 -4.715 -9.6 11.4 8.1 0.0
H 1.640 1.308 -1.514 1.629 1.384 -1.571 55.0 32.6 -25.5 1.7
H 0.618 1.916 0.678 0.628 1.864 0.612 3.5 -30.6 -23.4 1.6
H -2.512 0.351 1.870 -2.504 0.336 1.860 11.0 3.0 -0.7 0.0
H -1.373 1.690 1.988 -1.378 1.682 2.062 -1.0 13.8 20.8 0.7
H -1.266 0.139 3.944 -1.239 0.152 3.922 -9.4 6.6 27.8 -0.4
H 1.095 -0.201 3.792 1.103 -0.197 3.823 23.6 -18.3 29.2 0.5
H 1.159 0.114 2.226 1.121 0.062 2.219 -14.1 1.2 9.4 0.2
H -0.417 -2.049 1.702 -0.449 -2.122 1.725 8.0 1.9 -16.5 -0.4
H -2.242 -1.157 -0.032 -2.246 -1.239 0.009 10.6 -2.1 -4.4 0.0
H -1.193 -1.719 -2.221 -1.243 -1.727 -2.202 -2.8 3.5 2.5 0.1

Sum of the work: 36.1 kcal/mol. Energy above the relaxed shape: 35.9 kcal/mol

C#CCCC(=O)/C=C\N

18
positions, relaxed positions, forces, work
C -1.278 -3.472 -2.417 -1.269 -3.451 -2.404 85.8 104.8 71.6 2.0
C -0.570 -2.614 -1.833 -0.571 -2.634 -1.857 -60.7 -75.8 -55.2 1.5
C 0.258 -1.614 -1.185 0.248 -1.629 -1.183 3.0 -2.9 4.7 0.0
C -0.590 -0.640 -0.385 -0.605 -0.642 -0.397 -36.5 8.1 -20.2 0.4
C 0.236 0.433 0.261 0.226 0.418 0.296 -44.5 -6.6 22.2 0.7
O 1.442 0.387 0.184 1.456 0.413 0.188 37.5 8.9 -3.2 0.4
C -0.517 1.402 1.054 -0.490 1.408 1.066 51.7 10.5 -1.5 0.7
C 0.150 2.396 1.723 0.155 2.412 1.722 13.1 -8.4 -15.6 0.0
N 1.498 2.598 1.721 1.484 2.595 1.737 -23.9 32.1 26.7 0.3
H -1.863 -4.154 -2.887 -1.873 -4.173 -2.892 -29.1 -34.6 -23.2 0.5
H 0.956 -2.133 -0.513 0.955 -2.117 -0.514 -0.9 7.0 -5.1 0.1
H 0.839 -1.070 -1.936 0.848 -1.091 -1.917 0.4 -3.0 4.1 0.1
H -1.190 -1.182 0.383 -1.200 -1.165 0.355 9.3 9.9 -10.1 0.2
H -1.356 -0.116 -1.064 -1.321 -0.145 -1.056 22.5 -19.2 20.3 0.8
H -1.563 1.365 1.102 -1.565 1.357 1.124 -25.9 -2.2 0.7 0.0
H -0.421 3.120 2.256 -0.420 3.136 2.285 -5.9 10.0 10.6 0.2
H 1.906 3.391 2.234 1.889 3.365 2.231 -11.7 -23.9 -14.9 0.4
H 2.052 1.951 1.225 2.050 1.940 1.218 15.9 -14.7 -11.8 0.1

Sum of the work: 8.3 kcal/mol. Energy above the relaxed shape: 8.5 kcal/mol